# Computed bond strengths (gas phase, 298.15 K, some bonds left out, ±2 kJ/mol)

## NCC(CC=O)CCO

| bond | radicals formed | bond dissociation enthalpy (kJ/mol) |
| --- | --- | --- |
| O-H | NCC(CC=O)CC[O] + [H] (hydrogen atom) | 449 |
| N-H | [NH]CC(CC=O)CCO + [H] (hydrogen atom) | 422 |
| C-H | NCC([CH]CO)CC=O + [H] (hydrogen atom) | 412 |
| C-H | NCC(C[CH]O)CC=O + [H] (hydrogen atom) | 404 |
| C-O | [CH2]CC(CN)CC=O + [OH] (hydroxyl radical) | 400 |
| C-H | NC[C](CC=O)CCO + [H] (hydrogen atom) | 400 |
| C-H | N[CH]C(CC=O)CCO + [H] (hydrogen atom) | 387 |
| C-C | NC[CH]CC=O + [CH2]CO | 380 |
| C-H | NCC([CH]C=O)CCO + [H] (hydrogen atom) | 379 |
| C-H | NCC(C[C]=O)CCO + [H] (hydrogen atom) | 374 |
| C-N | [NH2] (amino radical) + [CH2]C(CC=O)CCO | 361 |
| C-C | [CH2]C(CN)CCO + [CH]=O (formyl radical) | 348 |
| C-C | [CH2]N + O=CC[CH]CCO | 338 |
| C-C | NC[CH]CCO + [CH2]C=O | 335 |

## CS(=O)C(O)C=CC=O

| bond | radicals formed | bond dissociation enthalpy (kJ/mol) |
| --- | --- | --- |
| C-H | CS(=O)C(O)[C]=CC=O + [H] (hydrogen atom) | 466 |
| C-H | CS(=O)C(O)C=[C]C=O + [H] (hydrogen atom) | 464 |
| C-H | [CH2]S(=O)C(O)C=CC=O + [H] (hydrogen atom) | 428 |
| C-C | [CH]=CC(O)S(C)=O + [CH]=O (formyl radical) | 408 |
| C-C | CS(=O)[CH]O + [CH]=CC=O | 407 |
| C-H | CS(=O)C(O)C=C[C]=O + [H] (hydrogen atom) | 378 |
| C-O | CS(=O)[CH]C=CC=O + [OH] (hydroxyl radical) | 349 |
| C-H | CS(=O)[C](O)C=CC=O + [H] (hydrogen atom) | 302 |
| C-S | [CH3] (methyl radical) + O=CC=CC(O)[S]=O | 241 |
| C-S | C[S]=O + O=CC=C[CH]O | 108 |

## C=CCOCC=C

| bond | radicals formed | bond dissociation enthalpy (kJ/mol) |
| --- | --- | --- |
| C-H | [CH]=CCOCC=C + [H] (hydrogen atom) | 465 |
| C-H | C=[C]COCC=C + [H] (hydrogen atom) | 456 |
| C-C | [CH]=C (vinyl radical) + [CH2]OCC=C | 405 |
| C-H | C=C[CH]OCC=C + [H] (hydrogen atom) | 336 |
| C-O | [CH2]C=C (allyl radical) + C=CC[O] | 296 |

## O=[N+]([O-])C1CCN(O)C1

| bond | radicals formed | bond dissociation enthalpy (kJ/mol) |
| --- | --- | --- |
| C-H | O=[N+]([O-])C1[CH]CN(O)C1 + [H] (hydrogen atom) | 418 |
| C-H | O=[N+]([O-])C1C[CH]N(O)C1 + [H] (hydrogen atom) | 401 |
| C-H | O=[N+]([O-])[C]1CCN(O)C1 + [H] (hydrogen atom) | 397 |
| C-H | O=[N+]([O-])C1[CH]N(O)CC1 + [H] (hydrogen atom) | 389 |
| O-H | [O]N1CCC([N+](=O)[O-])C1 + [H] (hydrogen atom) | 318 |
| C-N | O=[N+][O-] + ON1C[CH]CC1 | 256 |
| N-O | O=[N+]([O-])C1CC[N]C1 + [OH] (hydroxyl radical) | 254 |

## CNC1CCCC(O)C1

| bond | radicals formed | bond dissociation enthalpy (kJ/mol) |
| --- | --- | --- |
| O-H | CNC1CCCC([O])C1 + [H] (hydrogen atom) | 441 |
| C-H | CNC1[CH]C(O)CCC1 + [H] (hydrogen atom) | 419 |
| C-H | CNC1[CH]CCC(O)C1 + [H] (hydrogen atom) | 418 |
| C-H | CNC1CC[CH]C(O)C1 + [H] (hydrogen atom) | 417 |
| C-H | CNC1C[CH]CC(O)C1 + [H] (hydrogen atom) | 413 |
| C-O | CNC1C[CH]CCC1 + [OH] (hydroxyl radical) | 399 |
| N-H | C[N]C1CCCC(O)C1 + [H] (hydrogen atom) | 396 |
| C-H | CNC1CCC[C](O)C1 + [H] (hydrogen atom) | 393 |
| C-H | [CH2]NC1CCCC(O)C1 + [H] (hydrogen atom) | 387 |
| C-H | CN[C]1CCCC(O)C1 + [H] (hydrogen atom) | 377 |
| C-N | C[NH] + OC1C[CH]CCC1 | 345 |
| C-N | [CH3] (methyl radical) + [NH]C1CCCC(O)C1 | 336 |

## CBCc1ccccc1

| bond | radicals formed | bond dissociation enthalpy (kJ/mol) |
| --- | --- | --- |
| C-H | CBCc1cc[c]cc1 + [H] (hydrogen atom) | 473 |
| C-H | CBCc1c[c]ccc1 + [H] (hydrogen atom) | 471 |
| C-B | [CH3] (methyl radical) + [BH]Cc1ccccc1 | 439 |
| B-H | C[B]Cc1ccccc1 + [H] (hydrogen atom) | 433 |
| C-C | [CH2]BC + [c]1ccccc1 (phenyl radical) | 399 |
| C-H | [CH2]BCc1ccccc1 + [H] (hydrogen atom) | 396 |
| C-B | [BH]C + [CH2]c1ccccc1 (benzyl radical) | 380 |
| C-H | CB[CH]c1ccccc1 + [H] (hydrogen atom) | 341 |